Enthalpies of isomers, calculated (isolated molecules, 298.15 K)

**C8H14O (±0.19 kcal/mol)**

{"isomer": "C=C(/C=C/CCO)CC", "delta_h_relative_to_the_lowest_isomer_listed_kcal_per_mol": 0.0}
{"isomer": "C=C(/C=C\\CCO)CC", "delta_h_relative_to_the_lowest_isomer_listed_kcal_per_mol": 3.1}

**C10H9N3O (±0.2 kcal/mol)**

{"isomer": "[N-]=[N+]=NC(=O)/C=C/Cc1ccccc1", "delta_h_relative_to_the_lowest_isomer_listed_kcal_per_mol": 0.0}
{"isomer": "[N-]=[N+]=NC(=O)/C=C\\Cc1ccccc1", "delta_h_relative_to_the_lowest_isomer_listed_kcal_per_mol": 1.8}

**C11H19NO (±0.6 kcal/mol)**

{"isomer": "C1CC[C@]23OCN[C@H]2CCC[C@H]3C1", "delta_h_relative_to_the_lowest_isomer_listed_kcal_per_mol": 0.0}
{"isomer": "C1C[C@H]2C[C@H]3CNCO[C@@H]3C[C@@H]2C1", "delta_h_relative_to_the_lowest_isomer_listed_kcal_per_mol": 3.2}
{"isomer": "CC(=O)[C@]12CCCCC[C@H]1NCC2", "delta_h_relative_to_the_lowest_isomer_listed_kcal_per_mol": 6.3}

**C8H16N2O3S (±0.2 kcal/mol)**

{"isomer": "CC(=O)N[C@H]1CCC[C@H](S(C)(=O)=O)N1", "delta_h_relative_to_the_lowest_isomer_listed_kcal_per_mol": 0.0}
{"isomer": "CC(=O)N[C@H]1CCC[C@@H](S(C)(=O)=O)N1", "delta_h_relative_to_the_lowest_isomer_listed_kcal_per_mol": 1.4}

**C17H30N2O3S (±0.3 kcal/mol)**

{"isomer": "CO[C@H](CO)[C@]12CSCC[C@H]1C[C@@]1(/C=N/O)C[C@@H](CN)C[C@@H]1C2", "delta_h_relative_to_the_lowest_isomer_listed_kcal_per_mol": 0.0}
{"isomer": "CO[C@H](CO)[C@]12CSCC[C@@H]1C[C@@]1(/C=N\\O)C[C@@H](CN)C[C@H]1C2", "delta_h_relative_to_the_lowest_isomer_listed_kcal_per_mol": 1.8}
{"isomer": "CO[C@H](CO)[C@]12CSCC[C@H]1C[C@@]1(/C=N\\O)C[C@H](CN)C[C@H]1C2", "delta_h_relative_to_the_lowest_isomer_listed_kcal_per_mol": 2.9}
{"isomer": "CO[C@H](CO)[C@@]12CSCC[C@H]1C[C@]1(/C=N\\O)C[C@@H](CN)C[C@H]1C2", "delta_h_relative_to_the_lowest_isomer_listed_kcal_per_mol": 8.4}

**C12H19N5O (±0.3 kcal/mol)**

{"isomer": "C[C@H]1C[C@@H](Cc2nc(CN)cc(C(N)=O)n2)CN1", "delta_h_relative_to_the_lowest_isomer_listed_kcal_per_mol": 0.0}
{"isomer": "C[C@H]1C[C@H](Cc2nc(CN)cc(C(N)=O)n2)CN1", "delta_h_relative_to_the_lowest_isomer_listed_kcal_per_mol": 0.4}

**C13H24O2S (±0.7 kcal/mol)**

{"isomer": "O=S(=O)(C1CCCCCC1)C1CCCCC1", "delta_h_relative_to_the_lowest_isomer_listed_kcal_per_mol": 0.0}
{"isomer": "CCO[C@H]1CCCC[C@H](OCC2CSC2)C1", "delta_h_relative_to_the_lowest_isomer_listed_kcal_per_mol": 36.4}

**C5H7N3O (±0.4 kcal/mol)**

{"isomer": "CC(=O)Nc1cn[nH]c1", "delta_h_relative_to_the_lowest_isomer_listed_kcal_per_mol": 0.0}
{"isomer": "c1nc2c([nH]1)OCNC2", "delta_h_relative_to_the_lowest_isomer_listed_kcal_per_mol": 11.8}
{"isomer": "Cc1nccc(NO)n1", "delta_h_relative_to_the_lowest_isomer_listed_kcal_per_mol": 26.4}
{"isomer": "C=Cn1cnc(OC)n1", "delta_h_relative_to_the_lowest_isomer_listed_kcal_per_mol": 26.8}
{"isomer": "OCCc1nccnn1", "delta_h_relative_to_the_lowest_isomer_listed_kcal_per_mol": 27.7}
{"isomer": "CC(=O)N[C@H]1CN1C#N", "delta_h_relative_to_the_lowest_isomer_listed_kcal_per_mol": 28.2}
{"isomer": "CCOc1nccnn1", "delta_h_relative_to_the_lowest_isomer_listed_kcal_per_mol": 28.4}
{"isomer": "CN(O)c1ccncn1", "delta_h_relative_to_the_lowest_isomer_listed_kcal_per_mol": 35.2}
{"isomer": "C1CNc2nonc2C1", "delta_h_relative_to_the_lowest_isomer_listed_kcal_per_mol": 47.4}
{"isomer": "COCc1ccnnn1", "delta_h_relative_to_the_lowest_isomer_listed_kcal_per_mol": 55.9}